Conformers of CS(=O)(=O)c1ccc(C=O)c(/C=N\c2ncccn2)c1, computed (isolated molecules, atoms numbered as in the SMILES, hydrogens last, machine-learned potential, ±0.4 kJ/mol)

{"conformer": "1", "shape": "C1-S2-C5-C6 97°; C7-C8-C9-O10 177°; C8-C11-C12-N13 132°; C12-N13-C14-N15 116°", "relative_energy_kj_per_mol": 0.00}
{"conformer": "2", "shape": "C1-S2-C5-C6 101°; C7-C8-C9-O10 -176°; C8-C11-C12-N13 -132°; C12-N13-C14-N15 -117°", "relative_energy_kj_per_mol": 0.80}
{"conformer": "3", "shape": "C1-S2-C5-C6 95°; C7-C8-C9-O10 -7°; C8-C11-C12-N13 131°; C12-N13-C14-N15 113°", "relative_energy_kj_per_mol": 1.28}
{"conformer": "4", "shape": "C1-S2-C5-C6 91°; C7-C8-C9-O10 -10°; C8-C11-C12-N13 -60°; C12-N13-C14-N15 -68°", "relative_energy_kj_per_mol": 2.59}
{"conformer": "5", "shape": "C1-S2-C5-C6 97°; C7-C8-C9-O10 6°; C8-C11-C12-N13 -131°; C12-N13-C14-N15 68°", "relative_energy_kj_per_mol": 3.34}